Calculated electron affinities of radicals (isolated molecules, 298.15 K, ±1.9 kJ/mol)

radical	anion	electron affinity (kJ/mol)
C=CCO[CH]C(N)=O	C=CCO[CH-]C(N)=O	115.3
C=CCOCC([NH])=O	C=CCOCC([NH-])=O	300.8
C=CCOCC[NH]	C=CCOCC[NH-]	79.4
C=CCOCC[O]	C=CCOCC[O-]	198.6
C=CCOC[S]	C=CCOC[S-]	220.5
CC#CCO[CH]C(C)=O	CC#CCO[CH-]C(C)=O	148.2
[CH2]C(=O)COCC#CC	[CH2-]C(=O)COCC#CC	191.5